**Tautomeric equilibria, computed (isolated molecules, 298.15 K, ±0.5 kcal/mol)**

| tautomer A | tautomer B | ΔH (A to B) (kcal/mol) | ΔG (A to B) (kcal/mol) | B at equilibrium (%) |
| --- | --- | --- | --- | --- |
| O=C(Cc1ccccc1)C1CO1 | OC(Cc1ccccc1)=C1CO1 | 20.4 | 19.8 | <1 |
| O=C(Cc1ccccc1)C1CO1 | OC(=Cc1ccccc1)C1CO1 | 5.0 | 5.3 | <1 |